Enthalpies of isomers (computed, gas phase, 298.15 K)

C11H21N5S (±0.3 kcal/mol)

isomer: ΔH relative to the lowest isomer listed (kcal/mol)
CN[C@H]1CCS[C@H](Cn2cnc(C)n2)CCN1: 0.0
CN[C@H]1CCS[C@@H](Cn2cnc(C)n2)CCN1: 1.0

C14H27N3O2S (±0.3 kcal/mol)

O=S(=O)(N[C@H]1CCCN1)[C@H]1CC[C@@H]2CCNC[C@H]2CC1: 0.0
O=S(=O)(N[C@H]1CCCN1)[C@H]1CC[C@H]2CCNC[C@@H]2CC1: 0.2
O=S(=O)(N[C@H]1CCCN1)[C@H]1CC[C@@H]2CCNC[C@@H]2CC1: 1.1
O=S(=O)(N[C@H]1CCCN1)[C@H]1CC[C@H]2CCNC[C@H]2CC1: 4.8

C6H12N2 (±0.18 kcal/mol)

CC(C)/C=C/C=N/N: 0.0
CC(C)/C=C\C=N\N: 1.5
CC(C)/C=C/C=N\N: 1.9
CC(C)/C=C\C=N/N: 3.2

C14H18N4O2S (±0.3 kcal/mol)

Cc1ccc2c(c1)C[C@H](S(C)(=O)=O)[C@@H](Cn1ccnn1)N2: 0.0
Cc1ccc2c(c1)C[C@H](S(C)(=O)=O)[C@H](Cn1ccnn1)N2: 0.2

C11H11NO2 (±0.6 kcal/mol)

COc1cc2ccccc2nc1OC: 0.0
COc1ccc(C[C@H](C#N)C=O)cc1: 14.8
C#Cc1cccc(NC(=O)COC)c1: 30.7
C#C[C@H](NC(=O)c1ccccc1)OC: 34.5

C7H8S (±0.18 kcal/mol)

C#C/C=C\SCC=C: 0.0
C#C/C=C/SCC=C: 0.8

C6H6N4O3S (±0.2 kcal/mol)

O=C(c1nnc[nH]1)[C@H]1C[C@H]([N+](=O)[O-])S1: 0.0
O=C(c1nnc[nH]1)[C@H]1C[C@@H]([N+](=O)[O-])S1: 0.4

C7H10F2S (±0.2 kcal/mol)

FC(F)[C@H]1SC[C@@H]2CC[C@@H]21: 0.0
FC(F)[C@H]1SC[C@H]2CC[C@H]21: 2.4
FC(F)[C@H]1SC[C@H]2CC[C@@H]21: 15.3
FC(F)[C@H]1SC[C@@H]2CC[C@H]21: 15.8